Acidities of CC(=O)OCNCN, calculated (isolated molecules, 298.15 K, ±0.02 eV):

ion formed: atom; deprotonation enthalpy (eV)
[CH2-]C(=O)OCNCN: C; 16.018
CC(=O)OCNC[NH-]: N; 16.780